**Calculated vibrations (isolated molecules, harmonic)**

C=C(CO/C=C/S(C)(=O)=O)c1ccc(F)cc1, C12H13FO3S

Harmonic vibrations (cm^-1): 12, 32, 47, 66, 97, 108, 149, 165, 212, 219, 244, 280, 308, 316, 336, 381, 401, 418, 423, 472, 482, 503, 513, 527, 574, 636, 645, 683, 715, 758, 764, 795, 828, 842, 858, 883, 926, 941, 960, 976, 977, 983, 998, 1003, 1033, 1038, 1119, 1133, 1168, 1182, 1223, 1260, 1272, 1303, 1310, 1327, 1349, 1352, 1356, 1375, 1392, 1437, 1459, 1461, 1462, 1498, 1554, 1633, 1657, 1669, 1680, 3048, 3059, 3109, 3148, 3164, 3175, 3191, 3201, 3212, 3217, 3219, 3236, 3240
Zero-point energy: 144.9 kcal/mol
Entropy at 298.15 K (vibrations below 60 cm^-1 counted as 60): 539.5 J/(mol K)
Rotational constants (GHz): 0.655, 0.232, 0.207

C=C(CO/C=C\S(C)(=O)=O)c1ccc(F)cc1, C12H13FO3S

Harmonic vibrations (cm^-1): 26, 36, 44, 60, 96, 100, 114, 178, 219, 227, 240, 265, 281, 334, 339, 353, 408, 412, 424, 450, 483, 497, 542, 546, 622, 649, 682, 696, 713, 723, 754, 771, 830, 836, 844, 868, 939, 949, 955, 967, 976, 980, 995, 1004, 1032, 1051, 1116, 1122, 1139, 1168, 1186, 1242, 1271, 1304, 1312, 1334, 1349, 1350, 1370, 1387, 1415, 1436, 1458, 1460, 1467, 1504, 1554, 1632, 1655, 1676, 1679, 3049, 3060, 3132, 3146, 3159, 3166, 3178, 3190, 3213, 3217, 3224, 3238, 3240
Zero-point energy: 144.8 kcal/mol
Entropy at 298.15 K (vibrations below 60 cm^-1 counted as 60): 542.8 J/(mol K)
Rotational constants (GHz): 0.672, 0.241, 0.191

CC(=O)OC/C=C/c1cccc(F)c1, C11H11FO2

Harmonic vibrations (cm^-1): 14, 41, 50, 70, 76, 125, 144, 234, 240, 281, 297, 349, 414, 450, 463, 507, 522, 596, 610, 636, 668, 698, 772, 796, 842, 858, 895, 906, 950, 986, 989, 1001, 1013, 1022, 1062, 1073, 1098, 1139, 1166, 1190, 1266, 1281, 1300, 1313, 1319, 1343, 1355, 1399, 1419, 1474, 1481, 1488, 1492, 1530, 1636, 1659, 1708, 1796, 3067, 3076, 3139, 3141, 3142, 3182, 3185, 3193, 3199, 3208, 3221
Zero-point energy: 123.3 kcal/mol
Entropy at 298.15 K (vibrations below 60 cm^-1 counted as 60): 490.3 J/(mol K)
Rotational constants (GHz): 1.899, 0.234, 0.222